**Electron affinities of radicals, calculated (isolated molecules, 298.15 K, ±0.02 eV)**

radical: anion, electron affinity (eV)
[NH]CC(O)Cc1ccccc1: [NH-]CC(O)Cc1ccccc1, 1.438
NCC([O])Cc1ccccc1: NCC([O-])Cc1ccccc1, 2.427